Computed bonds broken and formed (isolated molecules, 298.15 K, bond dissociation enthalpies in kJ/mol, ±2 kJ/mol):

CNC(=O)OCNC(C)=O + C (methane) -> CCNC(=O)OCNC(C)=O + [H][H] (hydrogen); broken C-H in CNC(=O)OCNC(C)=O 394.0, C-H in C (methane) 438.0; formed C-C in CCNC(=O)OCNC(C)=O 352.5, H-H in [H][H] (hydrogen) 435.4; ΔH 832.0 - 787.9 = 44.1 kJ/mol